## Isomers of C14H14F2N2OS3, computed (isolated molecules, 298.15 K, machine-learned potential, ±0.014 eV)

| isomer | ΔH relative to the lowest isomer listed (eV) |
| --- | --- |
| Cc1cc(S/C=C/[C@@]2(C(F)F)CCc3nonc3S2)c(C)s1 | 0.000 |
| Cc1cc(S/C=C\[C@@]2(C(F)F)CCc3nonc3S2)c(C)s1 | 0.077 |